Calculated conformers of CO/C(CCC(=O)O)=N/CP(C)C (gas phase, atoms numbered as in the SMILES, hydrogens last, from a machine-learned potential, ±0.004 eV)

conformer: shape | ΔE (eV)
- 1: C1-O2-C3-C4 -177°; O2-C3-C4-C5 87°; C3-C4-C5-C6 -179°; C4-C5-C6-O7 -2°; C5-C6-O8-H21 180° | 0.000
- 2: C1-O2-C3-C4 177°; O2-C3-C4-C5 -5°; C3-C4-C5-C6 -66°; C4-C5-C6-O7 -20°; C5-C6-O8-H21 178° | 0.028
- 3: C1-O2-C3-C4 -180°; O2-C3-C4-C5 -59°; C3-C4-C5-C6 -72°; C4-C5-C6-O7 -15°; C5-C6-O8-H21 178° | 0.032
- 4: C1-O2-C3-C4 179°; O2-C3-C4-C5 7°; C3-C4-C5-C6 180°; C4-C5-C6-O7 -1°; C5-C6-O8-H21 180° | 0.059
- 5: C1-O2-C3-C4 -179°; O2-C3-C4-C5 10°; C3-C4-C5-C6 59°; C4-C5-C6-O7 -153°; C5-C6-O8-H21 179° | 0.074